Conformers (computed, gas phase, atoms numbered as in the SMILES, hydrogens last, machine-learned potential, ±0.1 kcal/mol)

**N#C[C@]12CC[C@@H]([N+](=O)[O-])CO[C@H]1CC2**

conformer	shape	ΔE (kcal/mol)
1	C5-C6-N7-O8 6°	0.00
2	C5-C6-N7-O8 -124°	4.48
3	C5-C6-N7-O8 -137°	4.68
4	C5-C6-N7-O8 -171°	5.23

**N#C[C@]12CC[C@@H]([N+](=O)[O-])CO[C@@H]1CC2**

conformer	shape	ΔE (kcal/mol)
1	C5-C6-N7-O8 -9°	0.00
2	C5-C6-N7-O8 -120°	0.70
3	C5-C6-N7-O8 -87°	0.86
4	C5-C6-N7-O8 -147°	5.32

**N#C[C@]12CC[C@@]1(Sc1ccccc1CN)C[C@H](OC1(S)CNC1)S2**

conformer	shape	ΔE (kcal/mol)
1	C5-C6-S7-C8 89°; C6-S7-C8-C9 -41°; C12-C13-C14-N15 22°; C13-C14-N15-H35 -69°; C16-C17-O18-C19 91°; hydrogen bond N15-H···N22 2.25 Å	0.00
2	C5-C6-S7-C8 -50°; C6-S7-C8-C9 72°; C12-C13-C14-N15 -29°; C13-C14-N15-H35 -79°; C16-C17-O18-C19 -179°	0.78
3	C5-C6-S7-C8 -29°; C6-S7-C8-C9 -95°; C12-C13-C14-N15 -55°; C13-C14-N15-H35 -64°; C16-C17-O18-C19 -179°	1.18
4	C5-C6-S7-C8 71°; C6-S7-C8-C9 -75°; C12-C13-C14-N15 -99°; C13-C14-N15-H35 173°; C16-C17-O18-C19 146°	1.80
5	C5-C6-S7-C8 -29°; C6-S7-C8-C9 -91°; C12-C13-C14-N15 -103°; C13-C14-N15-H35 52°; C16-C17-O18-C19 147°	3.06

**N#C[C@]12CC[C@@]1(Sc1ccccc1CN)C[C@@H](OC1(S)CNC1)S2**

conformer	shape	ΔE (kcal/mol)
1	C5-C6-S7-C8 174°; C6-S7-C8-C9 84°; C12-C13-C14-N15 105°; C13-C14-N15-H35 65°; C16-C17-O18-C19 -141°	0.00
2	C5-C6-S7-C8 172°; C6-S7-C8-C9 63°; C12-C13-C14-N15 -104°; C13-C14-N15-H35 51°; C16-C17-O18-C19 -158°	0.42
3	C5-C6-S7-C8 161°; C6-S7-C8-C9 -96°; C12-C13-C14-N15 -10°; C13-C14-N15-H35 169°; C16-C17-O18-C19 -138°	0.44
4	C5-C6-S7-C8 -169°; C6-S7-C8-C9 -72°; C12-C13-C14-N15 31°; C13-C14-N15-H35 58°; C16-C17-O18-C19 177°	1.09
5	C5-C6-S7-C8 -22°; C6-S7-C8-C9 -92°; C12-C13-C14-N15 -7°; C13-C14-N15-H35 -71°; C16-C17-O18-C19 -174°	2.58

**N#C[C@]12CCC[C@H](C=O)[C@H]1CN(C#Cc1nsc(N)n1)C2**

conformer	shape	ΔE (kcal/mol)
1	C6-C7-C8-O9 -119°; S17-C18-N19-H33 -28°; C2 on C3 equatorial; C21 on C3 axial; C8 on C7 equatorial; C11 on C10 equatorial	0.00
2	C6-C7-C8-O9 14°; S17-C18-N19-H33 166°; C2 on C3 axial; C21 on C3 equatorial; C8 on C7 axial; C11 on C10 axial	0.16
3	C6-C7-C8-O9 -148°; S17-C18-N19-H33 -27°; C2 on C3 axial; C21 on C3 equatorial; C8 on C7 axial; C11 on C10 axial	1.11
4	C6-C7-C8-O9 -121°; S17-C18-N19-H33 26°	1.95

**N#C[C@]12CCC[C@H](C=O)[C@@H]1CN(C#Cc1nsc(N)n1)C2**

conformer	shape	ΔE (kcal/mol)
1	C6-C7-C8-O9 16°; S17-C18-N19-H33 165°; C2 on C3 axial; C21 on C3 equatorial; C8 on C7 axial; C11 on C10 equatorial	0.00
2	C6-C7-C8-O9 161°; S17-C18-N19-H33 166°; C2 on C3 axial; C21 on C3 equatorial; C8 on C7 axial; C11 on C10 equatorial	0.55
3	C6-C7-C8-O9 161°; S17-C18-N19-H33 -28°; C2 on C3 axial; C21 on C3 equatorial; C8 on C7 axial; C11 on C10 equatorial	0.65
4	C6-C7-C8-O9 128°; S17-C18-N19-H33 -165°	4.72
5	C6-C7-C8-O9 128°; S17-C18-N19-H33 -27°	4.74